Calculated isomers of C12H22S (gas phase, 298.15 K, from a machine-learned potential, ±0.2 kcal/mol)

isomer: ΔH relative to the lowest isomer listed (kcal/mol)
- C=C[C@@H](S/C=C/C(C)C)C(C)(C)C: 0.3
- C=C[C@@H](S/C=C\C(C)C)C(C)(C)C: 0.0